**C58 fullerenes with a closed shell (±4 kcal/mol), calculated**

C58 no. 1013: pairs of pentagons that share an edge 7; roundness (shortest over longest axis) 0.76; energy above the lowest C58 cage with a closed shell 77.1 kcal/mol. C58 no. 677: pairs of pentagons that share an edge 8; roundness (shortest over longest axis) 0.74; energy above the lowest C58 cage with a closed shell 87.6 kcal/mol. C58 no. 906: pairs of pentagons that share an edge 8; roundness (shortest over longest axis) 0.77; energy above the lowest C58 cage with a closed shell 88.6 kcal/mol. C58 no. 698: pairs of pentagons that share an edge 8; roundness (shortest over longest axis) 0.69; energy above the lowest C58 cage with a closed shell 110.5 kcal/mol.

* * *

**Isomers of C60 with a closed shell (machine-learned potential, ±0.17 eV)**

| cage | pairs of pentagons that share an edge | roundness (shortest over longest axis) | energy above the lowest C60 cage with a closed shell (eV) |
| --- | --- | --- | --- |
| C60 no. 1662 | 4 | 0.87 | 4.06 |
| C60 no. 1759 | 6 | 0.85 | 5.61 |
| C60 no. 1484 | 7 | 0.76 | 6.30 |
| C60 no. 1181 | 7 | 0.74 | 6.35 |
| C60 no. 1764 | 7 | 0.94 | 6.38 |
| C60 no. 1783 | 6 | 0.73 | 6.61 |
| C60 no. 1458 | 7 | 0.73 | 7.25 |
| C60 no. 1488 | 7 | 0.75 | 7.29 |
| C60 no. 1005 | 8 | 0.75 | 7.33 |
| C60 no. 422 | 8 | 0.66 | 7.52 |
| C60 no. 687 | 9 | 0.80 | 7.85 |
| C60 no. 1262 | 8 | 0.73 | 8.03 |
| C60 no. 383 | 8 | 0.63 | 8.08 |
| C60 no. 439 | 9 | 0.69 | 8.30 |
| C60 no. 189 | 9 | 0.67 | 8.30 |
| C60 no. 320 | 9 | 0.64 | 8.31 |
| C60 no. 1090 | 9 | 0.74 | 8.41 |
| C60 no. 701 | 9 | 0.72 | 8.41 |
| C60 no. 743 | 8 | 0.70 | 8.44 |
| C60 no. 813 | 8 | 0.69 | 8.64 |
| C60 no. 996 | 8 | 0.68 | 8.75 |
| C60 no. 245 | 10 | 0.68 | 8.78 |
| C60 no. 146 | 9 | 0.63 | 8.98 |
| C60 no. 612 | 9 | 0.62 | 9.10 |
| C60 no. 1054 | 9 | 0.74 | 9.10 |
| C60 no. 125 | 9 | 0.64 | 9.32 |
| C60 no. 667 | 9 | 0.66 | 9.33 |
| C60 no. 253 | 9 | 0.65 | 9.41 |
| C60 no. 688 | 11 | 0.72 | 9.54 |
| C60 no. 81 | 12 | 0.59 | 11.12 |